Heats of reaction, calculated (gas phase, 298.15 K, from a machine-learned potential, ±0.8 kcal/mol):

reaction	ΔH (kcal/mol)
NCc1cccc2ccc(S)cc12 + nitric acid, O[N+](=O)[O-] → NCc1cccc2cc([N+](=O)[O-])c(S)cc12 + water, O	-27.0
NCc1cccc2ccc(S)cc12 + chlorine, ClCl → NC(Cl)c1cccc2ccc(S)cc12 + hydrogen chloride, Cl	-33.0
Nc1ccc2cccc(-c3ccccc3)c2c1 + nitric acid, O[N+](=O)[O-] → Nc1ccc2cccc(-c3ccccc3)c2c1[N+](=O)[O-] + water, O	-25.3
Nc1ccc2cccc(-c3ccccc3)c2c1 + nitric acid, O[N+](=O)[O-] → Nc1ccc2ccc([N+](=O)[O-])c(-c3ccccc3)c2c1 + water, O	-27.4
Nc1ccc2cccc(Br)c2c1 + nitric acid, O[N+](=O)[O-] → Nc1ccc2c([N+](=O)[O-])ccc(Br)c2c1 + water, O	-26.6
Nc1ccc2cccc(Br)c2c1 + chlorine, ClCl → Nc1ccc2cccc(Br)c2c1Cl + hydrogen chloride, Cl	-21.2
Nc1ccc2cccc(C3CC3)c2c1 + chlorine, ClCl → Nc1ccc2cccc(C3(Cl)CC3)c2c1 + hydrogen chloride, Cl	-29.6
Nc1ccc2cccc(C3CC3)c2c1 + hydrogen, [H][H] → CC(C)c1cccc2ccc(N)cc12	-35.7
Nc1ccc2cccc(CO)c2c1 + nitric acid, O[N+](=O)[O-] → Nc1cc([N+](=O)[O-])c2cccc(CO)c2c1 + water, O	-26.9
Nc1ccc2cccc(CO)c2c1 → Nc1ccc2cccc(C=O)c2c1 + hydrogen, [H][H]	14.0
Nc1ccc2cccc(Cl)c2c1 + nitric acid, O[N+](=O)[O-] → Nc1cc([N+](=O)[O-])c2cccc(Cl)c2c1 + water, O	-26.2
Nc1ccc2cccc(Cl)c2c1 + chlorine, ClCl → Nc1ccc2c(Cl)ccc(Cl)c2c1 + hydrogen chloride, Cl	-29.1